Enthalpies of homolysis, calculated (gas phase, 298.15 K, some bonds left out, machine-learned potential, ±0.02 eV):

C=CC1CCCC(NC(C)=O)N1:

| bond | radicals formed | enthalpy of homolysis (eV) |
| --- | --- | --- |
| C-C | vinyl radical ([CH]=C) + CC(=O)NC1CCC[CH]N1 | 4.102 |
| C-N | C=CC1CCC[CH]N1 + CC([NH])=O | 3.985 |
| C-N | C=CC1CCCC([NH])N1 + acetyl radical (C[C]=O) | 4.202 |
| C-C | C=CC1CCCC(N[C]=O)N1 + methyl radical ([CH3]) | 3.817 |
| C-H | C=[C]C1CCCC(NC(C)=O)N1 + hydrogen atom ([H]) | 4.659 |
| C-H | C=CC1[CH]CCC(NC(C)=O)N1 + hydrogen atom ([H]) | 4.378 |
| C-H | C=CC1C[CH]CC(NC(C)=O)N1 + hydrogen atom ([H]) | 4.302 |
| C-H | C=CC1CC[CH]C(NC(C)=O)N1 + hydrogen atom ([H]) | 4.388 |
| C-H | C=CC1CCC[C](NC(C)=O)N1 + hydrogen atom ([H]) | 3.891 |
| N-H | C=CC1CCCC([N]C(C)=O)N1 + hydrogen atom ([H]) | 4.687 |
| C-H | [CH2]C(=O)NC1CCCC(C=C)N1 + hydrogen atom ([H]) | 4.267 |
| N-H | C=CC1CCCC(NC(C)=O)[N]1 + hydrogen atom ([H]) | 4.125 |

CC(=C=O)B(O)O:

| bond | radicals formed | enthalpy of homolysis (eV) |
| --- | --- | --- |
| C-C | methyl radical ([CH3]) + O=C=[C]B(O)O | 3.883 |
| C-B | C[C]=C=O + O[B]O | 4.877 |
| B-O | CC([B]O)=C=O + hydroxyl radical ([OH]) | 6.338 |
| C-H | [CH2]C(=C=O)B(O)O + hydrogen atom ([H]) | 3.973 |
| O-H | CC(=C=O)B([O])O + hydrogen atom ([H]) | 5.045 |

CC(=O)c1cccc(C(=O)C[N+](=O)[O-])c1:

| bond | radicals formed | enthalpy of homolysis (eV) |
| --- | --- | --- |
| C-C | methyl radical ([CH3]) + O=[C]c1cccc(C(=O)C[N+](=O)[O-])c1 | 3.738 |
| C-C | acetyl radical (C[C]=O) + O=C(C[N+](=O)[O-])c1c[c]ccc1 | 4.259 |
| C-C | CC(=O)c1c[c]ccc1 + O=[C]C[N+](=O)[O-] | 4.307 |
| C-C | CC(=O)c1cccc([C]=O)c1 + [CH2][N+](=O)[O-] | 3.477 |
| C-H | [CH2]C(=O)c1cccc(C(=O)C[N+](=O)[O-])c1 + hydrogen atom ([H]) | 4.188 |
| C-H | CC(=O)c1[c]ccc(C(=O)C[N+](=O)[O-])c1 + hydrogen atom ([H]) | 4.870 |
| C-H | CC(=O)c1c[c]cc(C(=O)C[N+](=O)[O-])c1 + hydrogen atom ([H]) | 4.916 |
| C-H | CC(=O)c1cc[c]c(C(=O)C[N+](=O)[O-])c1 + hydrogen atom ([H]) | 4.865 |
| C-H | CC(=O)c1cccc(C(=O)[CH][N+](=O)[O-])c1 + hydrogen atom ([H]) | 4.248 |
| C-H | CC(=O)c1[c]c(C(=O)C[N+](=O)[O-])ccc1 + hydrogen atom ([H]) | 4.818 |
| C-N | [CH2]C(=O)c1cccc(C(C)=O)c1 + O=[N+][O-] | 2.208 |

O=[N+]([O-])C1CCC(S)CC1:

| bond | radicals formed | enthalpy of homolysis (eV) |
| --- | --- | --- |
| C-S | O=[N+]([O-])C1CC[CH]CC1 + sulfanyl radical ([SH]) | 3.237 |
| C-H | O=[N+]([O-])[C]1CCC(S)CC1 + hydrogen atom ([H]) | 4.103 |
| C-H | O=[N+]([O-])C1[CH]CC(S)CC1 + hydrogen atom ([H]) | 4.364 |
| C-H | O=[N+]([O-])C1C[CH]C(S)CC1 + hydrogen atom ([H]) | 4.293 |
| C-H | O=[N+]([O-])C1CC[C](S)CC1 + hydrogen atom ([H]) | 4.052 |
| S-H | O=[N+]([O-])C1CCC([S])CC1 + hydrogen atom ([H]) | 3.808 |
| C-N | O=[N+][O-] + SC1CC[CH]CC1 | 2.711 |

CP(C)CCCO:

| bond | radicals formed | enthalpy of homolysis (eV) |
| --- | --- | --- |
| C-P | methyl radical ([CH3]) + C[P]CCCO | 3.263 |
| C-P | C[P]C + [CH2]CCO | 3.203 |
| C-C | [CH2]P(C)C + [CH2]CO | 3.697 |
| C-C | [CH2]CP(C)C + [CH2]O | 3.727 |
| C-O | [CH2]CCP(C)C + hydroxyl radical ([OH]) | 4.136 |
| C-H | [CH2]P(C)CCCO + hydrogen atom ([H]) | 4.236 |
| C-H | CP(C)[CH]CCO + hydrogen atom ([H]) | 4.092 |
| C-H | CP(C)C[CH]CO + hydrogen atom ([H]) | 4.233 |
| C-H | CP(C)CC[CH]O + hydrogen atom ([H]) | 4.096 |
| O-H | CP(C)CCC[O] + hydrogen atom ([H]) | 4.592 |

C=CCC1C(=O)NC(=O)C1Br:

| bond | radicals formed | enthalpy of homolysis (eV) |
| --- | --- | --- |
| C-C | vinyl radical ([CH]=C) + [CH2]C1C(=O)NC(=O)C1Br | 4.425 |
| C-C | allyl radical ([CH2]C=C) + O=C1[CH]C(Br)C(=O)N1 | 3.044 |
| C-Br | C=CCC1[CH]C(=O)NC1=O + bromine atom ([Br]) | 2.669 |
| C-H | [CH]=CCC1C(=O)NC(=O)C1Br + hydrogen atom ([H]) | 4.828 |
| C-H | C=[C]CC1C(=O)NC(=O)C1Br + hydrogen atom ([H]) | 4.698 |
| C-H | C=C[CH]C1C(=O)NC(=O)C1Br + hydrogen atom ([H]) | 3.764 |
| C-H | C=CC[C]1C(=O)NC(=O)C1Br + hydrogen atom ([H]) | 3.891 |
| N-H | C=CCC1C(=O)[N]C(=O)C1Br + hydrogen atom ([H]) | 5.332 |
| C-H | C=CCC1[C](Br)C(=O)NC1=O + hydrogen atom ([H]) | 3.914 |

O=C(O)CCB(O)O:

| bond | radicals formed | enthalpy of homolysis (eV) |
| --- | --- | --- |
| C-O | O=[C]CCB(O)O + hydroxyl radical ([OH]) | 4.748 |
| C-C | O=[C]O + [CH2]CB(O)O | 4.027 |
| C-C | [CH2]C(=O)O + [CH2]B(O)O | 3.586 |
| C-B | [CH2]CC(=O)O + O[B]O | 4.529 |
| B-O | O=C(O)CC[B]O + hydroxyl radical ([OH]) | 6.538 |
| O-H | [O]C(=O)CCB(O)O + hydrogen atom ([H]) | 4.777 |
| C-H | O=C(O)[CH]CB(O)O + hydrogen atom ([H]) | 3.876 |
| C-H | O=C(O)C[CH]B(O)O + hydrogen atom ([H]) | 4.160 |
| O-H | [O]B(O)CCC(=O)O + hydrogen atom ([H]) | 4.964 |